## Bonds broken and formed, calculated (gas phase, 298.15 K, bond dissociation enthalpies in kcal/mol, from a machine-learned potential, ±0.6 kcal/mol)

C=CCC(CC1CO1)OC(C)=O + chloromethane, CCl → 1-butene, C=CCC + CC(=O)OC(Cl)CC1CO1; broken C-C in C=CCC(CC1CO1)OC(C)=O 75.7, C-Cl in chloromethane, CCl 83.6; formed C-C in 1-butene, C=CCC 75.0, C-Cl in CC(=O)OC(Cl)CC1CO1 84.0; ΔH 159.3 - 159.0 = 0.3 kcal/mol

C=CCC(Cc1ccc([N+](=O)[O-])cc1)OC(C)=O + hydrogen, [H][H] → C=CCC(Cc1ccc([N+](=O)[O-])cc1)OC=O + methane, C; broken C-C in C=CCC(Cc1ccc([N+](=O)[O-])cc1)OC(C)=O 94.7, H-H in hydrogen, [H][H] 104.1; formed C-H in C=CCC(Cc1ccc([N+](=O)[O-])cc1)OC=O 99.0, C-H in methane, C 104.7; ΔH 198.8 - 203.7 = -4.9 kcal/mol

CC#CC(Cc1ccco1)OC(C)=O + chlorine, ClCl → CC#CCl + CC(=O)OC(Cl)Cc1ccco1; broken C-C in CC#CC(Cc1ccco1)OC(C)=O 121.7, Cl-Cl in chlorine, ClCl 57.8; formed C-Cl in CC#CCl 109.7, C-Cl in CC(=O)OC(Cl)Cc1ccco1 84.3; ΔH 179.5 - 194.0 = -14.5 kcal/mol